Computed proton affinities of Oc1ccc2cccc(F)c2c1 (gas phase, 298.15 K, ±0.02 eV):

{"ion_formed": "[OH2+]c1ccc2cccc(F)c2c1", "atom": "O", "proton_affinity_ev": 7.700}